## Tautomeric equilibria (calculated, isolated molecules, 298.15 K, ±0.4 to 1 kcal/mol)

tautomer A,tautomer B,ΔH (A to B) (kcal/mol),ΔG (A to B) (kcal/mol)
CP(C)c1ccc([N+](=O)[O-])c(Nc2cc(C(C)(C)C)c(F)cn2)c1,CP(C)c1ccc([N+](=O)[O-])c(N=c2cc(C(C)(C)C)c(F)c[nH]2)c1,15.9,15.4
CP(C)c1ccc([N+](=O)[O-])c(Nc2cc(C(C)(C)C)c(F)cn2)c1,CP(C)C1=CC(=Nc2cc(C(C)(C)C)c(F)cn2)C([N+](=O)[O-])C=C1,28.4,28.2
CP(C)c1cccc(CNc2ccccn2)c1,CP(C)c1cccc(CN=c2cccc[nH]2)c1,13.8,13.8
CP(C)c1ccccc1Cc1cn[nH]c1C#Cc1ccncc1,CP(C)c1ccccc1Cc1c[nH]nc1C#Cc1ccncc1,0.7,0.9
CP(C)c1cn[nH]c1S,CP(C)C1C=NNC1=S,6.7,7.5
CP(C)c1cn[nH]c1S,CP(C)C1C=NN=C1S,17.5,17.7
CP(C)c1cn[nH]c1S,CP(C)c1c[nH]nc1S,-0.4,-0.4
CP(C)c1cn[nH]c1S,CP(C)c1c[nH][nH]c1=S,10.8,11.4